Computed tautomeric equilibria (gas phase, 298.15 K, ±0.3 to 0.6 kcal/mol):

| tautomer A | tautomer B | ΔH (A to B) (kcal/mol) | ΔG (A to B) (kcal/mol) |
| --- | --- | --- | --- |
| CSC=C(C)O | CSCC(C)=O | -5.9 | -6.4 |
| CSC=C(C)O | C=C(O)CSC | 4.4 | 4.8 |
| CSCC(O)=CC(F)F | CSC=C(O)CC(F)F | -2.9 | -3.0 |
| CSCC(O)=CC(F)F | CSCC(=O)CC(F)F | -8.5 | -8.6 |
| C[Si](C)(C)C=C(O)CC(F)F | C[Si](C)(C)CC(=O)CC(F)F | -11.9 | -11.7 |
| C[Si](C)(C)C=C(O)CC(F)F | C[Si](C)(C)CC(O)=CC(F)F | 0.1 | 0.2 |
| C[Si](C)(C)C=C(O)Cc1ccccc1 | C[Si](C)(C)CC(=O)Cc1ccccc1 | -11.1 | -11.4 |
| C[Si](C)(C)C=C(O)Cc1ccccc1 | C[Si](C)(C)CC(O)=Cc1ccccc1 | -2.1 | -2.1 |